# Calculated geometry (isolated molecules, Å, at the energy minimum)

22
C6H12BrNO2
H 2.435 3.976 -1.241
H -1.098 -0.734 2.539
H -0.841 -3.050 1.451
C -1.764 -0.456 1.721
C 2.388 2.920 -1.471
C 1.326 0.937 -0.627
Br 2.248 2.849 -3.446
C -1.386 -1.210 0.454
O 2.302 0.242 -0.748
C 0.029 -0.894 0.024
H 0.400 2.726 -0.871
H 0.743 -1.135 0.812
H -2.055 -0.905 -0.355
H -1.695 0.621 1.579
C -1.508 -2.716 0.654
H -1.252 -3.263 -0.253
H 3.309 2.405 -1.237
H -2.525 -2.985 0.938
N 1.309 2.300 -0.813
O 0.108 0.515 -0.260
H -2.783 -0.696 2.023
H 0.310 -1.446 -0.872
SMILES: CC(C)COC(=O)NCBr

25
C7H13NO4
H 1.607 1.920 -0.946
N 0.670 1.912 -1.311
O -1.335 4.323 0.505
H -1.046 3.004 -1.678
H -1.025 -3.505 1.551
H -1.531 4.389 1.448
C 0.385 -1.600 -0.926
C 1.040 -1.683 1.497
H -1.477 -3.414 -0.151
H 0.403 3.969 -1.437
C -0.088 -1.870 0.491
H 0.117 -4.018 0.313
O 0.940 -0.282 -1.071
O -1.159 0.548 -1.296
H -0.886 -1.159 0.712
H 1.437 -0.670 1.464
H -0.431 -1.720 -1.637
C -0.506 3.275 0.357
H 1.203 -2.268 -1.190
H 1.856 -2.379 1.290
O -0.113 2.602 1.270
C -0.654 -3.283 0.552
C -0.130 3.083 -1.098
C 0.037 0.701 -1.218
H 0.685 -1.874 2.509
SMILES: CC(C)COC(=O)NCC(=O)O

26
C7H15NO3
H -2.633 -0.838 -0.031
H 0.234 3.206 -0.684
H -0.195 -2.648 -0.427
H 0.285 3.220 -2.449
C -0.024 -1.714 0.107
H -2.662 -2.577 0.269
H 2.677 2.252 -2.191
O -0.172 -0.696 -0.898
H 0.243 -2.600 2.661
C -2.454 -1.605 0.721
C 2.193 2.957 -1.505
C -0.771 -2.651 2.266
H -0.913 -3.638 1.821
H -0.837 -0.587 1.704
H 2.346 2.081 0.203
O 1.098 0.682 0.374
C 0.685 2.736 -1.559
N 0.280 1.341 -1.646
H 0.996 -1.690 0.484
H -1.464 -2.561 3.101
C 0.453 0.465 -0.635
H 2.406 3.966 -1.856
H -0.316 1.045 -2.396
H -3.163 -1.457 1.535
C -1.023 -1.556 1.237
O 2.727 2.869 -0.207
SMILES: CC(C)COC(=O)NCCO

35
C13H19NO2
H 4.636 0.232 -0.783
H -1.731 -2.601 0.259
C -3.088 -0.277 -0.354
H -0.305 -1.051 -0.853
H 1.908 1.732 1.346
O 0.539 -0.115 2.005
C -1.412 -1.727 0.827
H 2.695 1.821 -0.249
H 5.387 0.787 2.156
C -2.577 -0.745 0.978
C 3.556 0.364 1.085
C 0.547 -0.298 0.807
H 3.529 -1.114 -0.504
C 2.376 1.153 0.551
H 4.062 1.881 2.557
H -4.295 0.846 -3.872
C -3.955 0.532 -2.895
H 3.173 -0.321 1.844
C 4.534 1.327 1.745
C -2.644 0.922 -0.911
H -2.237 0.101 1.575
H 5.055 -1.026 0.380
H -2.722 2.261 -2.585
C -4.406 -0.667 -2.350
H -5.096 -1.288 -2.904
H -1.961 1.547 -0.348
N -0.270 -1.156 0.145
H 4.916 2.047 1.019
H -1.079 -2.058 1.808
C 4.231 -0.436 -0.020
C -3.074 1.326 -2.172
H -4.330 -1.998 -0.671
H -3.375 -1.242 1.533
O 1.387 0.309 -0.058
C -3.973 -1.066 -1.092
SMILES: CC(C)COC(=O)NCCc1ccccc1

22
C6H12FNO2
C -1.399 0.524 -0.223
H -4.256 1.108 1.295
C 1.579 -0.925 0.030
H 0.543 -1.317 -1.824
H 3.713 -1.275 0.074
C 2.942 -1.004 -0.646
H 1.816 1.088 0.782
O -0.789 -0.650 -0.458
H -3.050 2.266 0.633
H -2.919 -0.665 0.401
C 1.586 0.092 1.163
H 0.698 0.410 -1.425
H 1.329 -1.908 0.438
H 0.620 0.141 1.664
C 0.535 -0.586 -1.017
H 2.952 -1.745 -1.446
C -3.563 1.322 0.487
H 3.214 -0.039 -1.076
O -0.956 1.616 -0.472
H 2.336 -0.172 1.907
F -4.322 1.430 -0.673
N -2.607 0.289 0.386
SMILES: CC(C)COC(=O)NCF

22
C6H13NO2
C 0.456 2.066 3.183
H -1.271 0.364 -1.477
H -2.059 -1.198 -1.287
C -1.110 -0.671 -1.180
O 0.445 -0.052 1.985
O 0.485 1.236 0.116
H -0.882 -1.501 0.772
H 1.762 0.365 3.436
H 0.118 -2.334 -1.750
C 1.276 0.920 2.638
H -0.623 -0.246 -3.870
H -0.307 1.698 3.866
H 0.297 -1.716 -4.172
N -0.759 -0.669 0.225
C -0.052 -1.304 -2.072
C 0.097 0.259 0.717
H -0.023 2.608 2.371
H 1.101 2.757 3.725
C -0.465 -1.271 -3.535
H 2.026 1.273 1.934
H -1.394 -1.820 -3.693
H 0.884 -0.763 -1.930
SMILES: CCCNC(=O)OCC